**Effects of one substituent, calculated (gas phase, 298.15 K, from a machine-learned potential, ±2 kJ/mol)**

Bond dissociation enthalpy

{"substituent": "4-(trifluoromethyl)phenyl", "molecule": "OCCCCCc1ccc(C(F)(F)F)cc1", "product": "OCCCC[CH]c1ccc(C(F)(F)F)cc1 + [H]", "bond_dissociation_enthalpy_kj_per_mol": 370.2}
{"substituent": "formyl", "molecule": "O=CCCCCCO", "product": "O=C[CH]CCCCO + [H]", "bond_dissociation_enthalpy_kj_per_mol": 371.1}
{"substituent": "4-pyridyl", "molecule": "OCCCCCc1ccncc1", "product": "OCCCC[CH]c1ccncc1 + [H]", "bond_dissociation_enthalpy_kj_per_mol": 373.3}
{"substituent": "acetyl", "molecule": "CC(=O)CCCCCO", "product": "CC(=O)[CH]CCCCO + [H]", "bond_dissociation_enthalpy_kj_per_mol": 384.3}
{"substituent": "cyano", "molecule": "N#CCCCCCO", "product": "N#C[CH]CCCCO + [H]", "bond_dissociation_enthalpy_kj_per_mol": 390.1}
{"substituent": "acetamido", "molecule": "CC(=O)NCCCCCO", "product": "CC(=O)N[CH]CCCCO + [H]", "bond_dissociation_enthalpy_kj_per_mol": 402.1}
{"substituent": "methoxymethyl", "molecule": "COCCCCCCO", "product": "COC[CH]CCCCO + [H]", "bond_dissociation_enthalpy_kj_per_mol": 408.1}
{"substituent": "2-hydroxyethyl", "molecule": "OCCCCCCCO", "product": "OCC[CH]CCCCO + [H]", "bond_dissociation_enthalpy_kj_per_mol": 409.0}
{"substituent": "aminomethyl", "molecule": "NCCCCCCO", "product": "NC[CH]CCCCO + [H]", "bond_dissociation_enthalpy_kj_per_mol": 411.2}
{"substituent": "carboxymethyl", "molecule": "O=C(O)CCCCCCO", "product": "O=C(O)C[CH]CCCCO + [H]", "bond_dissociation_enthalpy_kj_per_mol": 412.9}
{"substituent": "bromo", "molecule": "OCCCCCBr", "product": "OCCCC[CH]Br + [H]", "bond_dissociation_enthalpy_kj_per_mol": 413.3}
{"substituent": "methylsulfonyl", "molecule": "CS(=O)(=O)CCCCCO", "product": "CS(=O)(=O)[CH]CCCCO + [H]", "bond_dissociation_enthalpy_kj_per_mol": 413.4}
{"substituent": "cyanomethyl", "molecule": "N#CCCCCCCO", "product": "N#CC[CH]CCCCO + [H]", "bond_dissociation_enthalpy_kj_per_mol": 413.6}
{"substituent": "acetoxy", "molecule": "CC(=O)OCCCCCO", "product": "CC(=O)O[CH]CCCCO + [H]", "bond_dissociation_enthalpy_kj_per_mol": 420.0}
{"substituent": "H", "molecule": "CCCCCO", "product": "[CH2]CCCCO + [H]", "bond_dissociation_enthalpy_kj_per_mol": 423.7}

{"substituent": "2-oxopropyl", "molecule": "CC(=O)CCc1cccc(C(=O)O)c1", "product": "CC(=O)CCc1[c]c(C(=O)O)ccc1 + [H]", "bond_dissociation_enthalpy_kj_per_mol": 474.9}
{"substituent": "carboxymethyl", "molecule": "O=C(O)CCc1cccc(C(=O)O)c1", "product": "O=C(O)CCc1[c]c(C(=O)O)ccc1 + [H]", "bond_dissociation_enthalpy_kj_per_mol": 475.1}
{"substituent": "methylsulfinyl", "molecule": "CS(=O)Cc1cccc(C(=O)O)c1", "product": "CS(=O)Cc1[c]c(C(=O)O)ccc1 + [H]", "bond_dissociation_enthalpy_kj_per_mol": 475.2}
{"substituent": "benzyl", "molecule": "O=C(O)c1cccc(CCc2ccccc2)c1", "product": "O=C(O)c1[c]c(CCc2ccccc2)ccc1 + [H]", "bond_dissociation_enthalpy_kj_per_mol": 475.4}
{"substituent": "cyclobutyl", "molecule": "O=C(O)c1cccc(CC2CCC2)c1", "product": "O=C(O)c1[c]c(CC2CCC2)ccc1 + [H]", "bond_dissociation_enthalpy_kj_per_mol": 475.4}
{"substituent": "propargyl", "molecule": "C#CCCc1cccc(C(=O)O)c1", "product": "C#CCCc1[c]c(C(=O)O)ccc1 + [H]", "bond_dissociation_enthalpy_kj_per_mol": 475.5}
{"substituent": "ethyl", "molecule": "CCCc1cccc(C(=O)O)c1", "product": "CCCc1[c]c(C(=O)O)ccc1 + [H]", "bond_dissociation_enthalpy_kj_per_mol": 475.6}
{"substituent": "H", "molecule": "Cc1cccc(C(=O)O)c1", "product": "Cc1[c]c(C(=O)O)ccc1 + [H]", "bond_dissociation_enthalpy_kj_per_mol": 475.7}
{"substituent": "hydroxymethyl", "molecule": "O=C(O)c1cccc(CCO)c1", "product": "O=C(O)c1[c]c(CCO)ccc1 + [H]", "bond_dissociation_enthalpy_kj_per_mol": 475.8}
{"substituent": "amino", "molecule": "NCc1cccc(C(=O)O)c1", "product": "NCc1[c]c(C(=O)O)ccc1 + [H]", "bond_dissociation_enthalpy_kj_per_mol": 475.9}
{"substituent": "cyanomethyl", "molecule": "N#CCCc1cccc(C(=O)O)c1", "product": "N#CCCc1[c]c(C(=O)O)ccc1 + [H]", "bond_dissociation_enthalpy_kj_per_mol": 476.3}
{"substituent": "dimethylamino", "molecule": "CN(C)Cc1cccc(C(=O)O)c1", "product": "CN(C)Cc1[c]c(C(=O)O)ccc1 + [H]", "bond_dissociation_enthalpy_kj_per_mol": 476.3}
{"substituent": "difluoromethyl", "molecule": "O=C(O)c1cccc(CC(F)F)c1", "product": "O=C(O)c1[c]c(CC(F)F)ccc1 + [H]", "bond_dissociation_enthalpy_kj_per_mol": 476.5}
{"substituent": "chloro", "molecule": "O=C(O)c1cccc(CCl)c1", "product": "O=C(O)c1[c]c(CCl)ccc1 + [H]", "bond_dissociation_enthalpy_kj_per_mol": 478.1}

Deprotonation enthalpy

{"substituent": "methylsulfonyl", "molecule": "CS(=O)(=O)CC(=O)CC=O", "product": "CS(=O)(=O)CC(=O)[CH-]C=O", "deprotonation_enthalpy_kj_per_mol": 1355.7}
{"substituent": "cyano", "molecule": "N#CCC(=O)CC=O", "product": "N#CCC(=O)[CH-]C=O", "deprotonation_enthalpy_kj_per_mol": 1359.4}
{"substituent": "azido", "molecule": "[N-]=[N+]=NCC(=O)CC=O", "product": "[N-]=[N+]=NCC(=O)[CH-]C=O", "deprotonation_enthalpy_kj_per_mol": 1370.2}
{"substituent": "hydroxy", "molecule": "O=CCC(=O)CO", "product": "O=C[CH-]C(=O)CO", "deprotonation_enthalpy_kj_per_mol": 1376.3}
{"substituent": "trifluoromethyl", "molecule": "O=CCC(=O)CC(F)(F)F", "product": "O=C[CH-]C(=O)CC(F)(F)F", "deprotonation_enthalpy_kj_per_mol": 1378.7}
{"substituent": "chloro", "molecule": "O=CCC(=O)CCl", "product": "O=C[CH-]C(=O)CCl", "deprotonation_enthalpy_kj_per_mol": 1381.9}
{"substituent": "bromo", "molecule": "O=CCC(=O)CBr", "product": "O=C[CH-]C(=O)CBr", "deprotonation_enthalpy_kj_per_mol": 1384.3}
{"substituent": "acetyl", "molecule": "CC(=O)CC(=O)CC=O", "product": "CC(=O)CC(=O)[CH-]C=O", "deprotonation_enthalpy_kj_per_mol": 1384.9}
{"substituent": "acetoxy", "molecule": "CC(=O)OCC(=O)CC=O", "product": "CC(=O)OCC(=O)[CH-]C=O", "deprotonation_enthalpy_kj_per_mol": 1391.2}
{"substituent": "vinyl", "molecule": "C=CCC(=O)CC=O", "product": "C=CCC(=O)[CH-]C=O", "deprotonation_enthalpy_kj_per_mol": 1396.9}
{"substituent": "methylthio", "molecule": "CSCC(=O)CC=O", "product": "CSCC(=O)[CH-]C=O", "deprotonation_enthalpy_kj_per_mol": 1399.3}
{"substituent": "benzyl", "molecule": "O=CCC(=O)CCc1ccccc1", "product": "O=C[CH-]C(=O)CCc1ccccc1", "deprotonation_enthalpy_kj_per_mol": 1399.4}
{"substituent": "phenyl", "molecule": "O=CCC(=O)Cc1ccccc1", "product": "O=C[CH-]C(=O)Cc1ccccc1", "deprotonation_enthalpy_kj_per_mol": 1400.9}
{"substituent": "methylperoxy", "molecule": "COOCC(=O)CC=O", "product": "COOCC(=O)[CH-]C=O", "deprotonation_enthalpy_kj_per_mol": 1403.5}
{"substituent": "aminomethyl", "molecule": "NCCC(=O)CC=O", "product": "NCCC(=O)[CH-]C=O", "deprotonation_enthalpy_kj_per_mol": 1403.7}
{"substituent": "cyclopropyl", "molecule": "O=CCC(=O)CC1CC1", "product": "O=C[CH-]C(=O)CC1CC1", "deprotonation_enthalpy_kj_per_mol": 1405.0}
{"substituent": "isopropyl", "molecule": "CC(C)CC(=O)CC=O", "product": "CC(C)CC(=O)[CH-]C=O", "deprotonation_enthalpy_kj_per_mol": 1406.3}
{"substituent": "ethyl", "molecule": "CCCC(=O)CC=O", "product": "CCCC(=O)[CH-]C=O", "deprotonation_enthalpy_kj_per_mol": 1409.6}
{"substituent": "methyl", "molecule": "CCC(=O)CC=O", "product": "CCC(=O)[CH-]C=O", "deprotonation_enthalpy_kj_per_mol": 1414.1}
{"substituent": "dimethylamino", "molecule": "CN(C)CC(=O)CC=O", "product": "CN(C)CC(=O)[CH-]C=O", "deprotonation_enthalpy_kj_per_mol": 1418.5}